# Proton affinities, calculated (gas phase, 298.15 K, machine-learned potential, ±0.6 kcal/mol)

## COC(=O)CC(=O)c1cccc(OC(C)=O)c1

ion formed: atom, proton affinity (kcal/mol)
- COC(=O)CC(=[OH+])c1cccc(OC(C)=O)c1: O, 217.2
- COC(=O)CC(=O)c1cccc(OC(C)=[OH+])c1: O, 208.4

## CN(C)c1ccc2cc(S)oc2c1

- C[NH+](C)c1ccc2cc(S)oc2c1: N, 225.9
- CN(C)c1ccc2cc([SH2+])oc2c1: S, 193.1

## NC1CC(c2ccccc2)CO1

- [NH3+]C1CC(c2ccccc2)CO1: N, 223.9

## NCc1cnccc1CCC1SCOC2CSCCC21

- NCc1c[nH+]ccc1CCC1SCOC2CSCCC21: N, 235.1
- [NH3+]Cc1cnccc1CCC1SCOC2CSCCC21: N, 232.4
- NCc1cnccc1CCC1SCOC2C[SH+]CCC21: S, 207.0
- NCc1cnccc1CCC1[SH+]COC2CSCCC21: S, 203.7
- NCc1cnccc1CCC1SC[OH+]C2CSCCC21: O, 202.6

## CCNc1nc(C(C)=O)nc2cnccc12

- CCNc1nc(C(C)=O)[nH+]c2cnccc12: N, 232.8
- CCNc1[nH+]c(C(C)=O)nc2cnccc12: N, 230.1
- CCNc1nc(C(C)=O)nc2c[nH+]ccc12: N, 221.1
- CCNc1nc(C(C)=[OH+])nc2cnccc12: O, 216.5
- CC[NH2+]c1nc(C(C)=O)nc2cnccc12: N, 202.6

## CC(=O)C1CC(CN)CCC1=O

- CC(=O)C1CC(C[NH3+])CCC1=O: N, 229.4
- CC(=[OH+])C1CC(CN)CCC1=O: O, 214.9
- CC(=O)C1CC(CN)CCC1=[OH+]: O, 211.3

## CP(C)CC(F)CC=O

- C[PH+](C)CC(F)CC=O: P, 229.2

## CC(C)C(N)C(=O)NCCO

- CC(C)C(N)C(=[OH+])NCCO: O, 226.9
- CC(C)C([NH3+])C(=O)NCCO: N, 225.9

## O=[N+]([O-])c1cc(S)[nH]n1

- O=[N+]([O-])c1cc(S)[nH][nH+]1: N, 198.3
- O=[N+]([O-])c1cc([SH2+])[nH]n1: S, 164.0

## O=C1NC(=O)C(Cc2ccccc2)C1CCO

- O=C1NC(=[OH+])C(CCO)C1Cc1ccccc1: O, 212.6
- O=C1NC(=[OH+])C(Cc2ccccc2)C1CCO: O, 208.9